# Proton affinities of Nc1ccon1, calculated (gas phase, 298.15 K, from a machine-learned potential, ±0.4 kcal/mol)

ion formed: atom; proton affinity (kcal/mol)
- Nc1cco[nH+]1: N; 212.8
- [NH3+]c1ccon1: N; 197.3